Calculated bonds broken and formed (isolated molecules, 298.15 K, bond dissociation enthalpies in kJ/mol, from a machine-learned potential, ±2 kJ/mol):

CC(=O)c1ccc(C(C)(C)C)o1 + water (O) -> acetic acid (CC(=O)O) + 2-tert-butylfuran (CC(C)(C)c1ccco1)
Broken: C-C in CC(=O)c1ccc(C(C)(C)C)o1 448.0, O-H in water (O) 496.4
Formed: C-O in acetic acid (CC(=O)O) 457.5, C-H in 2-tert-butylfuran (CC(C)(C)c1ccco1) 500.1
ΔH = 944.4 - 957.6 = -13.2 kJ/mol

CC(=O)c1ccc(C(F)(F)F)o1 + chloromethane (CCl) -> acetone (CC(C)=O) + FC(F)(F)c1ccc(Cl)o1
Broken: C-C in CC(=O)c1ccc(C(F)(F)F)o1 445.4, C-Cl in chloromethane (CCl) 349.7
Formed: C-C in acetone (CC(C)=O) 352.2, C-Cl in FC(F)(F)c1ccc(Cl)o1 423.0
ΔH = 795.1 - 775.2 = 19.9 kJ/mol

CC(=O)c1ccc(C(N)=O)o1 + hydrogen peroxide (OO) -> NC(=O)c1ccc(O)o1 + acetic acid (CC(=O)O)
Broken: C-C in CC(=O)c1ccc(C(N)=O)o1 442.4, O-O in hydrogen peroxide (OO) 209.5
Formed: C-O in NC(=O)c1ccc(O)o1 494.0, C-O in acetic acid (CC(=O)O) 457.5
ΔH = 651.9 - 951.5 = -299.6 kJ/mol

CC(=O)c1ccc(CO)o1 + methane (C) -> methanol (CO) + CC(=O)c1ccc(C)o1
Broken: O-C in CC(=O)c1ccc(CO)o1 317.6, C-H in methane (C) 438.0
Formed: O-C in methanol (CO) 384.1, C-H in CC(=O)c1ccc(C)o1 359.5
ΔH = 755.6 - 743.6 = 12.0 kJ/mol